# Conformers, calculated (gas phase, atoms numbered as in the SMILES, hydrogens last, ±0.4 kJ/mol)

## O=C[C@@H](/C=C\c1ccncc1)c1ccco1

conformer: shape | relative energy (kJ/mol)
1: O1-C2-C3-C4 109°; C2-C3-C4-C5 -103°; C4-C5-C6-C7 39°; C2-C3-C12-C13 112° | 0.0
2: O1-C2-C3-C4 6°; C2-C3-C4-C5 -141°; C4-C5-C6-C7 143°; C2-C3-C12-C13 -114° | 0.0
3: O1-C2-C3-C4 -6°; C2-C3-C4-C5 -128°; C4-C5-C6-C7 138°; C2-C3-C12-C13 -31° | 1.7
4: O1-C2-C3-C4 5°; C2-C3-C4-C5 169°; C4-C5-C6-C7 33°; C2-C3-C12-C13 -89° | 3.3

## O=CC(C=O)/C=C\C(=O)O

1: O1-C2-C3-C4 -2°; C2-C3-C4-O5 124°; C2-C3-C6-C7 80°; C6-C7-C8-O9 -7°; C7-C8-O10-H16 -180° | 0.0
2: O1-C2-C3-C4 54°; C2-C3-C4-O5 153°; C2-C3-C6-C7 -62°; C6-C7-C8-O9 5°; C7-C8-O10-H16 179° | 3.1
3: O1-C2-C3-C4 -157°; C2-C3-C4-O5 157°; C2-C3-C6-C7 -64°; C6-C7-C8-O9 0°; C7-C8-O10-H16 180° | 9.3
4: O1-C2-C3-C4 122°; C2-C3-C4-O5 0°; C2-C3-C6-C7 -157°; C6-C7-C8-O9 173°; C7-C8-O10-H16 179° | 10.1

## O=CC(C=O)/C=C/C(F)(F)F

1: O1-C2-C3-C4 -68°; C2-C3-C4-O5 -125°; C2-C3-C6-C7 -106°; C6-C7-C8-F9 0° | 0.0
2: O1-C2-C3-C4 -46°; C2-C3-C4-O5 -130°; C2-C3-C6-C7 -33°; C6-C7-C8-F9 0° | 2.2
3: O1-C2-C3-C4 -11°; C2-C3-C4-O5 133°; C2-C3-C6-C7 -17°; C6-C7-C8-F9 121° | 5.0
4: O1-C2-C3-C4 -11°; C2-C3-C4-O5 132°; C2-C3-C6-C7 140°; C6-C7-C8-F9 0° | 5.2

## O=CC(C=O)/C=C/C1CC1

1: O1-C2-C3-C4 -127°; C2-C3-C4-O5 1°; C2-C3-C6-C7 89°; C6-C7-C8-C9 21° | 0.0
2: O1-C2-C3-C4 -125°; C2-C3-C4-O5 11°; C2-C3-C6-C7 140°; C6-C7-C8-C9 -18° | 0.9
3: O1-C2-C3-C4 119°; C2-C3-C4-O5 13°; C2-C3-C6-C7 127°; C6-C7-C8-C9 -17° | 1.1
4: O1-C2-C3-C4 52°; C2-C3-C4-O5 130°; C2-C3-C6-C7 -128°; C6-C7-C8-C9 90° | 1.9
5: O1-C2-C3-C4 130°; C2-C3-C4-O5 -8°; C2-C3-C6-C7 100°; C6-C7-C8-C9 16° | 4.6

## O=CC(C=O)/C=C/CC(=O)O

1: O1-C2-C3-C4 124°; C2-C3-C4-O5 -8°; C2-C3-C6-C7 -137°; C6-C7-C8-C9 128°; C7-C8-C9-O10 5° | 0.0
2: O1-C2-C3-C4 -3°; C2-C3-C4-O5 129°; C2-C3-C6-C7 29°; C6-C7-C8-C9 124°; C7-C8-C9-O10 3° | 1.2
3: O1-C2-C3-C4 58°; C2-C3-C4-O5 126°; C2-C3-C6-C7 -130°; C6-C7-C8-C9 -126°; C7-C8-C9-O10 -8° | 2.4
4: O1-C2-C3-C4 -126°; C2-C3-C4-O5 2°; C2-C3-C6-C7 89°; C6-C7-C8-C9 127°; C7-C8-C9-O10 9° | 2.4
5: O1-C2-C3-C4 134°; C2-C3-C4-O5 -10°; C2-C3-C6-C7 111°; C6-C7-C8-C9 -123°; C7-C8-C9-O10 -3° | 4.7

## O=CC(C=O)/C=C\c1ccccc1

1: O1-C2-C3-C4 130°; C2-C3-C4-O5 62°; C2-C3-C6-C7 105°; C6-C7-C8-C9 -38° | 0.0
2: O1-C2-C3-C4 37°; C2-C3-C4-O5 144°; C2-C3-C6-C7 -40°; C6-C7-C8-C9 -48° | 6.1
3: O1-C2-C3-C4 -9°; C2-C3-C4-O5 125°; C2-C3-C6-C7 98°; C6-C7-C8-C9 96° | 6.9